# Reaction enthalpies from bond strengths (calculated, gas phase, 298.15 K, bond dissociation enthalpies in kcal/mol, machine-learned potential, ±0.4 kcal/mol)

ClCC=CCBr + water, O → OCC=CCCl + hydrogen bromide, Br: ΔH 8.2 kcal/mol
  broken: C-Br in ClCC=CCBr 55.7, O-H in water, O 118.6
  formed: C-O in OCC=CCCl 78.9, Br-H in hydrogen bromide, Br 87.2